Geometry and vibrations (calculated, isolated molecules, Å, at the energy minimum)

ClCSCc1ccncc1, C7H8ClNS:

18
C7H8ClNS
H 3.26 -1.33 -0.17
Cl -2.62 2.00 0.93
S -0.73 2.02 -1.40
H -0.83 -0.07 -2.44
H -0.76 3.39 0.51
C -0.43 -1.08 0.68
C -0.01 -0.50 -0.51
C -0.96 2.33 0.34
C 1.35 -0.58 -0.82
H -0.29 1.72 0.94
H -2.00 0.00 -1.12
N 1.80 -1.81 1.21
H 0.19 -2.17 2.43
C -0.97 0.22 -1.40
H 1.74 -0.14 -1.72
C 0.50 -1.72 1.50
H -1.47 -1.04 0.98
C 2.20 -1.24 0.06

Frequencies (harmonic, cm-1): 28, 48, 99, 121, 221, 280, 331, 342, 384, 492, 576, 676, 684, 712, 756, 773, 830, 837, 842, 886, 927, 981, 1004, 1008, 1091, 1103, 1158, 1186, 1234, 1243, 1258, 1269, 1289, 1369, 1445, 1450, 1473, 1531, 1612, 1646, 3067, 3094, 3125, 3170, 3173, 3174, 3192, 3194
Zero-point energy: 3.743 eV
Entropy at 298.15 K (vibrations below 60 cm^-1 counted as 60): 413.1 J/(mol K)
Rotational constants (GHz): 1.739, 0.620, 0.512

Cc1cc(F)c(C(C)(C)C)nc1NS(=O)(=O)c1cc[nH]n1, C13H17FN4O2S:

38
C13H17FN4O2S
N 1.19 -2.61 1.74
H 1.69 2.55 -1.66
H -4.02 -1.63 -0.53
C -1.60 -0.58 0.12
C 2.02 2.13 -0.72
H 1.79 0.54 1.50
H 0.06 4.04 -0.32
F -0.65 2.64 -2.08
C -0.97 1.57 -1.33
C -2.02 0.78 -1.75
H 2.36 1.11 -0.89
H 1.26 4.16 0.97
C 2.64 -2.23 0.05
C 0.58 -2.77 0.57
H 2.86 2.72 -0.36
H -0.37 3.59 1.34
H -2.56 1.05 -2.65
C -2.38 -0.34 -1.01
H 3.12 -2.12 2.12
H 3.59 -1.98 -0.37
H 0.69 1.55 2.42
N -1.87 -1.71 0.95
S -1.13 -3.13 0.52
H 1.18 -2.60 -1.57
H -1.64 -1.52 1.92
C -0.26 1.29 -0.17
C 1.45 1.56 1.63
C 0.43 3.57 0.59
O -1.44 -3.37 -0.85
O -1.45 -4.06 1.55
H 2.29 2.18 1.96
C -3.54 -1.21 -1.41
C 1.43 -2.54 -0.53
N -0.61 0.20 0.53
H -4.26 -0.62 -1.97
C 0.90 2.14 0.33
H -3.20 -2.04 -2.02
N 2.44 -2.28 1.39

Frequencies (harmonic, cm-1): 19, 36, 50, 54, 69, 94, 102, 140, 170, 183, 188, 221, 228, 249, 258, 266, 296, 300, 309, 324, 345, 351, 379, 395, 417, 426, 448, 502, 504, 532, 551, 569, 585, 618, 657, 664, 699, 718, 728, 742, 776, 777, 838, 866, 880, 912, 939, 944, 952, 959, 968, 975, 1026, 1052, 1056, 1064, 1067, 1090, 1095, 1186, 1196, 1219, 1230, 1243, 1246, 1255, 1278, 1306, 1336, 1368, 1391, 1399, 1402, 1414, 1427, 1433, 1441, 1456, 1483, 1483, 1488, 1489, 1495, 1497, 1502, 1509, 1514, 1531, 1548, 1611, 1660, 3030, 3035, 3039, 3054, 3101, 3106, 3116, 3128, 3131, 3132, 3136, 3141, 3198, 3269, 3292, 3521, 3670
Zero-point energy: 8.168 eV
Entropy at 298.15 K (vibrations below 60 cm^-1 counted as 60): 610.3 J/(mol K)
Rotational constants (GHz): 0.422, 0.255, 0.187

Oc1cccc(Br)c1, C6H5BrO:

13
C6H5BrO
O -0.92 -2.35 0.11
H 1.31 -1.49 -1.10
H 0.76 2.61 0.04
C -1.20 -0.09 0.72
H -0.31 -2.92 -0.36
H -1.34 1.98 1.21
C -0.76 1.22 0.70
C 0.73 -0.73 -0.59
C 1.14 0.59 -0.59
C 0.41 1.58 0.05
C -0.45 -1.07 0.07
Br 2.74 1.04 -1.49
H -2.11 -0.38 1.23

Frequencies (harmonic, cm-1): 162, 203, 230, 314, 344, 435, 444, 532, 571, 680, 690, 789, 854, 884, 898, 988, 1012, 1085, 1112, 1175, 1201, 1280, 1334, 1344, 1477, 1524, 1635, 1652, 3188, 3195, 3214, 3223, 3841
Zero-point energy: 2.573 eV
Entropy at 298.15 K (vibrations below 60 cm^-1 counted as 60): 354.2 J/(mol K)
Rotational constants (GHz): 3.358, 0.765, 0.623

C=C[C@H]1C[C@@H](O)OC1=O, C6H8O3:

17
C6H8O3
H 2.43 -1.88 0.94
H -0.29 -0.63 1.61
C 0.80 1.33 -0.15
C 1.54 -1.66 1.51
H -2.57 1.53 0.54
O -2.15 0.70 0.29
H -0.34 -0.34 -2.22
H -1.17 -1.21 -0.92
C 0.68 -0.18 -0.31
C -1.36 0.94 -0.83
H -1.94 1.34 -1.66
O 1.73 1.96 0.24
H 1.57 -0.53 -0.83
H 1.44 -2.12 2.48
C 0.59 -0.85 1.03
O -0.37 1.93 -0.54
C -0.59 -0.33 -1.16

Frequencies (harmonic, cm-1): 75, 81, 119, 225, 285, 348, 382, 416, 489, 512, 642, 700, 716, 819, 834, 895, 943, 945, 979, 1022, 1052, 1057, 1091, 1161, 1184, 1223, 1249, 1283, 1305, 1326, 1349, 1401, 1454, 1462, 1493, 1692, 1860, 3083, 3098, 3104, 3149, 3151, 3173, 3244, 3831
Zero-point energy: 3.714 eV
Entropy at 298.15 K (vibrations below 60 cm^-1 counted as 60): 379.0 J/(mol K)
Rotational constants (GHz): 2.303, 1.515, 1.129

CC#CCC(=O)NCCCl, C7H10ClNO:

20
C7H10ClNO
H 0.68 -1.30 2.69
H 2.71 0.07 2.97
H 1.31 1.10 2.58
H -2.37 1.30 0.35
H -0.93 0.85 -4.36
C 1.17 -0.90 1.80
C -2.01 0.31 0.11
Cl 2.86 0.99 0.81
H 0.39 -0.54 -0.15
H -2.86 -0.37 0.19
C -1.04 -0.08 1.22
C -0.96 0.23 -2.34
O -1.35 0.06 2.39
H -0.38 -0.80 -4.09
C -0.37 0.21 -3.68
C 1.97 0.32 2.21
H 0.66 0.56 -3.66
H 1.83 -1.66 1.38
C -1.46 0.27 -1.25
N 0.15 -0.60 0.83

Frequencies (harmonic, cm-1): 18, 20, 42, 60, 88, 134, 194, 219, 256, 333, 365, 391, 462, 483, 521, 628, 650, 698, 786, 846, 924, 952, 990, 1057, 1060, 1070, 1141, 1169, 1213, 1234, 1271, 1293, 1323, 1349, 1409, 1421, 1459, 1471, 1488, 1493, 1493, 1566, 1744, 2319, 3051, 3064, 3071, 3097, 3109, 3126, 3127, 3128, 3166, 3619
Zero-point energy: 4.380 eV
Entropy at 298.15 K (vibrations below 60 cm^-1 counted as 60): 461.3 J/(mol K)
Rotational constants (GHz): 1.221, 0.700, 0.482

C=CO[C@H](/C=C/[N+](=O)[O-])COC, C7H11NO4:

23
C7H11NO4
C 1.48 -0.12 1.38
H 1.12 4.03 0.16
H 2.33 0.29 0.86
C 1.19 2.24 -0.86
O 0.85 0.95 -1.12
H 0.06 2.70 0.88
O 3.03 -0.61 2.97
H -1.74 -3.16 -1.37
H -1.08 -0.33 -2.19
N 1.84 -0.67 2.68
C -2.45 -2.35 -1.24
C 0.75 3.02 0.12
H 1.92 2.58 -1.59
H -0.54 -0.58 1.59
C 0.23 -0.14 0.97
H -0.00 -1.49 -1.39
H -1.00 1.13 -0.22
H -3.30 -2.70 -0.66
O 0.97 -1.16 3.38
C -0.78 -0.73 -1.22
C -0.21 0.39 -0.37
O -1.88 -1.27 -0.53
H -2.80 -2.02 -2.23

Frequencies (harmonic, cm-1): 36, 56, 71, 83, 113, 135, 145, 158, 208, 230, 259, 279, 343, 397, 506, 528, 590, 636, 706, 720, 774, 846, 869, 886, 959, 984, 988, 990, 1017, 1059, 1123, 1138, 1181, 1191, 1238, 1241, 1245, 1256, 1293, 1338, 1361, 1382, 1392, 1422, 1447, 1484, 1502, 1513, 1532, 1590, 1681, 1715, 2996, 3005, 3032, 3050, 3065, 3151, 3180, 3210, 3213, 3266, 3275
Zero-point energy: 4.977 eV
Entropy at 298.15 K (vibrations below 60 cm^-1 counted as 60): 481.3 J/(mol K)
Rotational constants (GHz): 0.974, 0.610, 0.410